Isomers (calculated, gas phase, 298.15 K, from a machine-learned potential, ±0.3 kcal/mol):

**C3H6N2**

| isomer | relative enthalpy (kcal/mol) |
| --- | --- |
| CCN=C=N | 10.1 |
| C=C/C=N/N | 31.9 |
| C[C@@H](N)C#N | 0.0 |
| CCC=[N+]=[N-] | 33.6 |
| CC(C)=[N+]=[N-] | 32.0 |

**C3H4N2O2**

| isomer | relative enthalpy (kcal/mol) |
| --- | --- |
| COc1conn1 | 27.8 |
| ONc1cocn1 | 20.1 |
| COc1nnco1 | 0.0 |

**C11H13ClO**

| isomer | relative enthalpy (kcal/mol) |
| --- | --- |
| Cl[C@@H]1CCC[C@@H](c2ccccc2)O1 | 0.0 |
| Cl[C@@H]1CCC[C@H](c2ccccc2)O1 | 2.6 |

**C6H4F6O4**

| isomer | relative enthalpy (kcal/mol) |
| --- | --- |
| O=C(/C=C\OC(F)(F)F)OCOC(F)(F)F | 3.0 |
| O=C(/C=C/OC(F)(F)F)OCOC(F)(F)F | 0.0 |

**C9H16O2S**

| isomer | relative enthalpy (kcal/mol) |
| --- | --- |
| CS(=O)(=O)[C@@H]1CC[C@H](C2CC2)C1 | 0.0 |
| CS(=O)(=O)[C@@H]1CC[C@@H](C2CC2)C1 | 0.0 |

**C19H33ClO3S**

| isomer | relative enthalpy (kcal/mol) |
| --- | --- |
| C=C[C@@H]1C[C@@H](Cl)[C@](OC)(C(C)C)[C@@H](S(=O)(=O)C2CCCCCC2)C1 | 6.1 |
| C=C[C@@H]1C[C@@H](Cl)[C@](OC)(C(C)C)[C@H](S(=O)(=O)C2CCCCCC2)C1 | 0.0 |
| C=C[C@@H]1C[C@H](Cl)[C@@](OC)(C(C)C)[C@@H](S(=O)(=O)C2CCCCCC2)C1 | 2.7 |
| C=C[C@@H]1C[C@@H](Cl)[C@@](OC)(C(C)C)[C@H](S(=O)(=O)C2CCCCCC2)C1 | 2.5 |

**C4H6F2O3**

| isomer | relative enthalpy (kcal/mol) |
| --- | --- |
| O=C[C@@H](O)[C@@H](O)C(F)F | 0.4 |
| O=C[C@@H](O)[C@H](O)C(F)F | 0.0 |

**C5H11NO2**

| isomer | relative enthalpy (kcal/mol) |
| --- | --- |
| COCC(=O)CCN | 18.3 |
| CCC(=O)NCOC | 0.0 |
| C/N=C(\CCO)OC | 18.4 |